# Bonds broken and formed, computed (gas phase, 298.15 K, bond dissociation enthalpies in kJ/mol, ±2 kJ/mol)

C=C(C)CCCC=O + chloromethane, CCl → CCCCC=O + C=C(C)Cl: ΔH -6.1 kJ/mol
  broken: C-C in C=C(C)CCCC=O 411.8, C-Cl in chloromethane, CCl 349.7
  formed: C-C in CCCCC=O 374.3, C-Cl in C=C(C)Cl 393.3